# Calculated tautomeric equilibria (isolated molecules, 298.15 K, ±0.6 kcal/mol)

tautomer A	tautomer B	ΔH (A to B) (kcal/mol)	ΔG (A to B) (kcal/mol)
CS(=O)(=O)CC#CO	CS(=O)(=O)CC=C=O	-30.8	-30.0
C=C(O)COc1cccc(C(C)=O)c1	CC(=O)COc1cccc(C(C)=O)c1	-11.0	-11.5
C=C(O)c1cccc(OC=C(C)O)c1	CC(=O)COc1cccc(C(C)=O)c1	-19.5	-20.0
C=C(O)COc1cccc(C(=C)O)c1	CC(=O)COc1cccc(C(C)=O)c1	-23.7	-24.3
CC(=O)c1cccc(OC=C(C)O)c1	CC(=O)COc1cccc(C(C)=O)c1	-7.1	-7.2